**Bonds broken and formed, calculated (gas phase, 298.15 K, bond dissociation enthalpies in kcal/mol, ±0.6 kcal/mol)**

C#Cc1cc(C(F)(F)F)cnc1C#N + [H][H] -> N#Cc1ccc(C(F)(F)F)cn1 + C#C; broken C-C in C#Cc1cc(C(F)(F)F)cnc1C#N 140.3, H-H in [H][H] 104.1; formed C-H in N#Cc1ccc(C(F)(F)F)cn1 115.3, C-H in C#C 133.2; ΔH 244.4 - 248.5 = -4.1 kcal/mol